Geometry (computed, gas phase, Å, at the energy minimum)

20
C9H10S
H 2.5117 -1.5728 -2.7989
H -2.4502 -0.2039 1.3351
H -0.3908 0.6454 1.9210
C 0.3006 0.2281 1.2011
C 0.8127 -0.5353 -1.0173
H 0.5056 -0.7112 -2.0406
C 2.1114 -0.8471 -0.6192
H 3.5113 -0.8606 1.0137
C -2.6602 0.1373 0.3324
H -1.7065 2.1069 0.6972
C -0.1050 0.0028 -0.1166
C 2.5056 -0.6201 0.6975
C -2.2166 1.5151 -0.0481
S 3.3054 -1.5272 -1.7251
C -1.4765 0.3156 -0.5855
H -3.5731 -0.2433 -0.0988
H -1.6515 0.0840 -1.6269
H 1.8988 0.0935 2.6202
H -2.8270 2.0756 -0.7392
C 1.5941 -0.0828 1.5982

Structure: Sc1cccc(C2CC2)c1

22
C5H4N8O4S
C 0.0375 2.5384 -1.1389
C -0.0438 0.3983 1.6351
N -0.0664 -0.7720 3.3419
H -2.2579 -3.2044 0.9620
C 1.2379 2.5075 -2.0201
O 1.3334 3.3593 -3.0248
C -1.4394 -3.2495 0.2512
H 0.0336 -1.0451 4.3044
N 2.2710 1.7392 -1.8825
C -0.4837 -0.9052 1.3078
N -0.0819 1.3610 -0.3349
O -0.7862 3.4030 -1.1742
H -1.7568 -3.7261 -0.6741
O 0.1566 -1.6913 -1.0804
N -0.4881 -1.6278 2.4214
S -0.9919 -1.6177 -0.2361
N 0.2120 0.4457 2.9397
N 0.1466 1.5601 0.8748
N 3.1072 2.1434 -2.9030
N 2.6039 3.0655 -3.5800
H -0.5742 -3.7545 0.6677
O -2.1693 -0.9276 -0.6572

Structure: CS(=O)(=O)c1n[nH]nc1/N=N/C(=O)c1nnno1

30
C12H16O2
C 0.0063 -3.4041 0.2036
C 0.5876 0.1417 -0.3756
C 0.7485 -2.2988 0.1283
C 1.8466 -1.3979 -1.8916
C -1.9399 0.5529 -0.3650
C -0.4085 3.6060 2.3410
H -2.8525 0.5884 0.2198
H -0.2541 -1.4734 -1.5457
H 0.6723 0.8841 -1.1728
C -0.9964 2.8969 1.2417
C -0.6773 0.4174 0.4435
H 1.0288 2.7787 3.8360
C -2.0247 0.6544 -1.6900
H 0.1469 -4.1248 0.9964
H -1.1544 0.6302 -2.3304
H 1.7945 -3.3298 -1.8635
C -0.5039 1.6331 1.2931
H -2.9851 0.7620 -2.1728
H 2.7675 -1.2042 -1.3283
C 0.6436 -1.2715 -0.9578
H -0.7701 -3.6048 -0.5236
C 0.3939 2.7182 2.9721
H 1.7772 -0.6528 -2.6834
H 1.4525 0.2869 0.2760
H -1.6883 3.2731 0.5094
H -0.5651 4.6325 2.6200
H -0.8174 -0.4256 1.1303
O 1.9041 -2.6536 -2.5384
H 1.5169 -2.1223 0.8774
O 0.3505 1.5074 2.3501

Structure: C=C[C@H](CO)C[C@H](C=C)c1ccco1

26
C9H11N3O3
H -0.2556 -1.8032 -0.9705
H 0.2428 1.9462 -1.4430
H -2.5630 0.6015 0.6162
C -0.7692 1.6250 -1.2038
O 2.4235 -0.6698 4.3015
C 1.6218 -1.2785 3.4237
C 1.1611 -0.5929 -2.0527
C 0.1297 0.3169 0.6432
H 1.1843 0.2850 -2.6969
H -1.1794 2.3599 -0.5123
C -0.7635 0.2314 -0.5488
O 1.3177 -2.4318 3.4852
H -0.9478 -0.9372 -2.3270
H 2.5250 0.2585 4.0440
O 0.3155 -0.8030 1.3886
C -2.1748 -0.1397 -0.0822
N 0.7790 1.3371 1.1038
H -2.1712 -1.1115 0.4080
H 1.8888 -0.4446 -1.2536
C 1.1424 -0.3643 2.3531
H -2.8417 -0.1884 -0.9418
H 1.4926 -1.4410 -2.6478
N -2.2026 1.5902 -3.3932
C -1.5684 1.6245 -2.4274
C -0.2350 -0.8526 -1.5051
N 1.4483 0.8822 2.2386

Structure: CC[C@](C)(CC#N)c1nnc(C(=O)O)o1

29
C10H10ClF3O4S
C -3.0495 -1.8274 -0.9199
H -0.9885 0.7888 -1.2955
H -1.5877 2.1503 2.2169
H 0.5291 1.4423 1.2536
H 2.3063 3.0198 0.7982
Cl -2.8815 2.3942 0.2731
C 1.9375 3.1699 -0.2137
C -0.1662 -1.4033 1.1657
O 0.4475 -1.0383 2.1311
F 0.8947 0.6774 -2.9212
C -0.4060 0.5133 -0.4191
C -2.2024 -1.2504 -0.2897
H 2.2936 2.3780 -0.8656
C 1.0383 -3.3852 1.0781
H 1.9886 -2.8610 1.0217
O -1.8258 0.2876 1.4681
O 0.8765 0.0188 -0.7976
S 0.1356 3.2779 -0.2277
C 1.0064 -0.3563 -2.0857
F 2.2088 -0.8826 -2.2294
O -0.0058 -2.5602 0.5387
H -3.7981 -2.3430 -1.4687
H 2.2972 4.1270 -0.5834
H 0.8209 -3.6315 2.1132
C -1.5707 1.6374 1.2633
C -0.2469 1.6926 0.5270
F 0.0960 -1.2549 -2.4510
C -1.1968 -0.5062 0.4584
H 1.0489 -4.2752 0.4611

Structure: C#C[C@]1(C(=O)OC)O[C@H](Cl)[C@H](SC)[C@H]1OC(F)(F)F